Electron affinities of radicals, computed (isolated molecules, 298.15 K, ±0.02 eV)

| radical | anion | electron affinity (eV) |
| --- | --- | --- |
| [NH]CC1CNCOC1 | [NH-]CC1CNCOC1 | 0.977 |
| NCC1C[N]COC1 | NCC1C[N-]COC1 | 1.311 |
| NCO[O] | NCO[O-] | 1.414 |
| [NH]COO | [NH-]COO | 1.859 |
| N#C[C]1C=C1C(F)(F)F | N#C[C-]1C=C1C(F)(F)F | 1.901 |
| C=C(C)C[O] | C=C(C)C[O-] | 1.946 |
| CC#CCOC=C[S] | CC#CCOC=C[S-] | 1.969 |
| COC(C[S])OC | COC(C[S-])OC | 2.191 |
| C#CCOC(=O)[CH]C#N | C#CCOC(=O)[CH-]C#N | 2.990 |
| [C]#CCOC(=O)CC#N | [C-]#CCOC(=O)CC#N | 3.732 |